Computed geometry (isolated molecules, Å, at the energy minimum):

20
C7H11NO
H -0.3026 0.3289 -2.3315
O 1.8111 0.3525 -2.3279
C 1.4138 -0.8979 -1.7440
C 0.5497 0.2766 -1.6609
H 0.2049 -0.9278 1.4259
H -0.7319 -1.4522 0.0418
H 0.2318 2.1378 -0.7457
H 1.1825 -1.6748 -2.4610
C -0.8023 0.6792 0.4079
C -0.7327 -0.7708 0.8935
C -1.8578 -1.1018 1.7643
H -0.8927 1.3388 1.2731
H 2.4258 1.2369 -0.1912
N 1.6297 0.9928 0.3853
C 0.4134 1.1078 -0.4099
H 1.6025 1.6486 1.1545
C -2.7992 -1.3432 2.4778
H 1.9841 -1.1878 -0.8729
H -3.6237 -1.5662 3.1074
H -1.7066 0.8224 -0.1866

Structure: C#CCC[C@@H](N)[C@@H]1CO1

20
C7H11NO
H -0.5175 2.8905 0.2299
H -2.2398 -0.9975 1.9019
H 1.1042 0.4994 -1.8468
H -2.2599 0.4850 -0.1364
C -1.3861 0.4841 0.5084
H 0.6904 -1.9368 -1.9524
C -1.3829 -0.3701 1.6934
N -0.3000 2.3142 -0.5735
O -1.6281 1.0349 1.8069
H -0.4052 -1.8434 -0.5910
H 3.3626 -1.8326 1.3035
H -0.6019 0.1486 -2.0685
H 0.6900 0.8213 0.6016
C 0.4863 -1.3927 -1.0300
C -0.1094 0.9315 -0.1407
H -0.4344 -0.7027 2.0966
C 2.5417 -1.7096 0.6419
C 0.2231 0.0793 -1.3575
H 0.5562 2.6763 -0.9734
C 1.6111 -1.5798 -0.1138

Structure: C#CCC[C@@H](N)[C@H]1CO1

20
C6H12N2
H 1.0492 2.9088 2.0235
H 1.8595 2.2763 0.7697
C 1.4784 -2.3408 -2.0894
C 0.3345 1.0828 1.4195
N 0.9345 2.3913 1.1636
H 0.8102 0.3332 -0.5183
H -1.4556 -1.1351 -1.6562
C -0.6663 -0.9474 0.3339
C -0.0863 0.4386 0.1022
H -0.0152 -1.5116 1.0037
H -0.6652 2.1818 -0.7396
H -1.6344 -0.8457 0.8336
H 0.9984 0.3979 1.9601
H 2.4109 -2.5791 -2.5361
N -1.0374 1.2429 -0.6591
H -0.5544 1.2333 2.0371
H -1.4139 -2.6526 -0.7637
C 0.4105 -2.0741 -1.5968
C -0.8628 -1.7335 -0.9646
H -1.8947 1.3329 -0.1233

Structure: C#CCC[C@@H](N)CN

19
C6H8F3NO
H 0.0159 3.5174 -2.0537
O -0.3431 -1.4206 -0.0590
C -0.1993 -1.8731 -1.3022
C 0.6454 -0.4099 0.3715
C -0.7835 2.1493 -0.4330
H 0.9694 0.1228 -0.5211
F -1.0463 -2.8704 -1.4987
H 2.2900 -1.5903 0.4095
H 0.5958 1.2198 1.7135
H -1.8138 1.8244 1.3567
F 1.0428 -2.3298 -1.5512
N 1.7687 -0.9796 1.0200
H -0.5119 -0.0915 2.1240
H 1.4977 -1.4937 1.8464
C -1.2626 1.2481 0.6140
C -0.1160 0.5072 1.3012
C -0.3502 2.8752 -1.2919
H -1.9591 0.5305 0.1811
F -0.4400 -0.9358 -2.2271

Structure: C#CCC[C@@H](N)OC(F)(F)F